Computed bond dissociation enthalpies (gas phase, 298.15 K, ±2 kJ/mol)

**CC(C)(C)C1COC(N)C1**

bond: radicals formed | bond dissociation enthalpy (kJ/mol)
- C-C: methyl radical ([CH3]) + C[C](C)C1COC(N)C1 | 362
- C-C: tert-butyl radical (C[C](C)C) + NC1C[CH]CO1 | 349
- C-N: CC(C)(C)C1C[CH]OC1 + amino radical ([NH2]) | 367
- C-H: [CH2]C(C)(C)C1COC(N)C1 + hydrogen atom ([H]) | 423
- C-H: CC(C)(C)[C]1COC(N)C1 + hydrogen atom ([H]) | 400
- C-H: CC(C)(C)C1[CH]OC(N)C1 + hydrogen atom ([H]) | 386
- C-H: CC(C)(C)C1CO[C](N)C1 + hydrogen atom ([H]) | 392
- N-H: CC(C)(C)C1COC([NH])C1 + hydrogen atom ([H]) | 428
- C-H: CC(C)(C)C1[CH]C(N)OC1 + hydrogen atom ([H]) | 410

**C#CCC(O)(O)Cc1ccco1**

- C-C: [C]#C + [CH2]C(O)(O)Cc1ccco1 | 530
- C-C: C#C[CH2] + O[C](O)Cc1ccco1 | 323
- C-O: C#CC[C](O)Cc1ccco1 + hydroxyl radical ([OH]) | 419
- C-C: C#CC[C](O)O + [CH2]c1ccco1 | 308
- C-C: C#CCC([CH2])(O)O + [c]1ccco1 | 477
- C-H: [C]#CCC(O)(O)Cc1ccco1 + hydrogen atom ([H]) | 557
- C-H: C#C[CH]C(O)(O)Cc1ccco1 + hydrogen atom ([H]) | 381
- O-H: C#CCC([O])(O)Cc1ccco1 + hydrogen atom ([H]) | 450
- C-H: C#CCC(O)(O)[CH]c1ccco1 + hydrogen atom ([H]) | 371
- C-H: C#CCC(O)(O)Cc1[c]cco1 + hydrogen atom ([H]) | 503
- C-H: C#CCC(O)(O)Cc1c[c]co1 + hydrogen atom ([H]) | 502
- C-H: C#CCC(O)(O)Cc1cc[c]o1 + hydrogen atom ([H]) | 502

**CC(C)c1cccc(NN)c1**

- C-C: methyl radical ([CH3]) + C[CH]c1cccc(NN)c1 | 319
- C-C: isopropyl radical (C[CH]C) + NNc1c[c]ccc1 | 421
- C-N: CC(C)c1c[c]ccc1 + [NH]N | 351
- N-N: CC(C)c1cccc([NH])c1 + amino radical ([NH2]) | 226
- C-H: [CH2]C(C)c1cccc(NN)c1 + hydrogen atom ([H]) | 424
- C-H: C[C](C)c1cccc(NN)c1 + hydrogen atom ([H]) | 363
- C-H: CC(C)c1[c]ccc(NN)c1 + hydrogen atom ([H]) | 473
- C-H: CC(C)c1c[c]cc(NN)c1 + hydrogen atom ([H]) | 470
- C-H: CC(C)c1cc[c]c(NN)c1 + hydrogen atom ([H]) | 473
- N-H: CC(C)c1cccc([N]N)c1 + hydrogen atom ([H]) | 317
- N-H: CC(C)c1cccc(N[NH])c1 + hydrogen atom ([H]) | 334
- C-H: CC(C)c1[c]c(NN)ccc1 + hydrogen atom ([H]) | 469

**CC(=O)Nc1cccc(C(=O)NCC=O)c1**

- C-C: methyl radical ([CH3]) + O=[C]Nc1cccc(C(=O)NCC=O)c1 | 369
- C-N: acetyl radical (C[C]=O) + [NH]c1cccc(C(=O)NCC=O)c1 | 351
- C-N: CC([NH])=O + O=CCNC(=O)c1c[c]ccc1 | 462
- C-C: CC(=O)Nc1c[c]ccc1 + O=[C]NCC=O | 430
- C-N: CC(=O)Nc1cccc([C]=O)c1 + [NH]CC=O | 410
- C-N: CC(=O)Nc1cccc(C([NH])=O)c1 + [CH2]C=O | 371
- C-C: [CH2]NC(=O)c1cccc(NC(C)=O)c1 + formyl radical ([CH]=O) | 323
- C-H: [CH2]C(=O)Nc1cccc(C(=O)NCC=O)c1 + hydrogen atom ([H]) | 414
- N-H: CC(=O)[N]c1cccc(C(=O)NCC=O)c1 + hydrogen atom ([H]) | 411
- C-H: CC(=O)Nc1[c]ccc(C(=O)NCC=O)c1 + hydrogen atom ([H]) | 475
- C-H: CC(=O)Nc1c[c]cc(C(=O)NCC=O)c1 + hydrogen atom ([H]) | 472
- C-H: CC(=O)Nc1cc[c]c(C(=O)NCC=O)c1 + hydrogen atom ([H]) | 468
- N-H: CC(=O)Nc1cccc(C(=O)[N]CC=O)c1 + hydrogen atom ([H]) | 456
- C-H: CC(=O)Nc1cccc(C(=O)N[CH]C=O)c1 + hydrogen atom ([H]) | 333
- C-H: CC(=O)Nc1cccc(C(=O)NC[C]=O)c1 + hydrogen atom ([H]) | 381
- C-H: CC(=O)Nc1[c]c(C(=O)NCC=O)ccc1 + hydrogen atom ([H]) | 469

**C=C(COC=Cc1ccc(F)cc1)P(C)C**

- C-C: C=[C]P(C)C + [CH2]OC=Cc1ccc(F)cc1 | 378
- C-O: [CH2]C(=C)P(C)C + [O]C=Cc1ccc(F)cc1 | 186
- C-O: C=C(C[O])P(C)C + [CH]=Cc1ccc(F)cc1 | 423
- C-C: [CH]=COCC(=C)P(C)C + Fc1cc[c]cc1 | 497
- C-F: C=C(COC=Cc1cc[c]cc1)P(C)C + fluorine atom ([F]) | 530
- C-P: C=[C]COC=Cc1ccc(F)cc1 + C[P]C | 350
- C-P: C=C(COC=Cc1ccc(F)cc1)[P]C + methyl radical ([CH3]) | 298
- C-H: [CH]=C(COC=Cc1ccc(F)cc1)P(C)C + hydrogen atom ([H]) | 461
- C-H: C=C([CH]OC=Cc1ccc(F)cc1)P(C)C + hydrogen atom ([H]) | 352
- C-H: C=C(CO[C]=Cc1ccc(F)cc1)P(C)C + hydrogen atom ([H]) | 459
- C-H: C=C(COC=[C]c1ccc(F)cc1)P(C)C + hydrogen atom ([H]) | 437
- C-H: C=C(COC=Cc1[c]cc(F)cc1)P(C)C + hydrogen atom ([H]) | 471
- C-H: C=C(COC=Cc1c[c]c(F)cc1)P(C)C + hydrogen atom ([H]) | 480
- C-H: [CH2]P(C)C(=C)COC=Cc1ccc(F)cc1 + hydrogen atom ([H]) | 414

**NC1CCCC(N[N+](=O)[O-])C1**

- C-N: amino radical ([NH2]) + O=[N+]([O-])NC1C[CH]CCC1 | 363
- C-N: NC1C[CH]CCC1 + [NH][N+](=O)[O-] | 385
- N-H: [NH]C1CCCC(N[N+](=O)[O-])C1 + hydrogen atom ([H]) | 422
- C-H: N[C]1CCCC(N[N+](=O)[O-])C1 + hydrogen atom ([H]) | 381
- C-H: NC1[CH]CCC(N[N+](=O)[O-])C1 + hydrogen atom ([H]) | 421
- C-H: NC1C[CH]CC(N[N+](=O)[O-])C1 + hydrogen atom ([H]) | 406
- C-H: NC1CC[CH]C(N[N+](=O)[O-])C1 + hydrogen atom ([H]) | 418
- C-H: NC1CCC[C](N[N+](=O)[O-])C1 + hydrogen atom ([H]) | 402
- N-H: NC1CCCC([N][N+](=O)[O-])C1 + hydrogen atom ([H]) | 420
- C-H: NC1[CH]C(N[N+](=O)[O-])CCC1 + hydrogen atom ([H]) | 421
- N-N: [NH]C1CCCC(N)C1 + O=[N+][O-] | 217